## Geometry and vibrations (computed, gas phase, Å, at the energy minimum)

### O=S(=O)(N[C@@H]1CC[C@@H]2CCC[C@@H]21)[C@@]12CC[C@H]1CCCS2, C15H25NO2S2

Frequencies (harmonic, cm-1): 19, 35, 40, 76, 112, 120, 143, 201, 204, 220, 237, 263, 274, 281, 289, 322, 329, 351, 362, 374, 407, 437, 454, 465, 502, 523, 548, 569, 594, 607, 638, 646, 662, 685, 766, 782, 794, 827, 848, 872, 874, 895, 906, 909, 916, 934, 934, 947, 969, 991, 1001, 1002, 1029, 1033, 1034, 1059, 1062, 1086, 1088, 1108, 1114, 1116, 1147, 1158, 1171, 1178, 1204, 1204, 1214, 1216, 1224, 1233, 1241, 1255, 1270, 1279, 1280, 1304, 1307, 1316, 1322, 1326, 1329, 1336, 1343, 1347, 1354, 1360, 1363, 1376, 1382, 1382, 1442, 1463, 1473, 1482, 1487, 1490, 1493, 1498, 1505, 1506, 1510, 1514, 3006, 3007, 3021, 3027, 3028, 3041, 3043, 3051, 3068, 3068, 3076, 3080, 3087, 3092, 3094, 3094, 3098, 3101, 3106, 3106, 3112, 3142, 3146, 3172, 3567
Zero-point energy: 246.8 kcal/mol
Entropy at 298.15 K (vibrations below 60 cm^-1 counted as 60): 569.6 J/(mol K)
Rotational constants (GHz): 0.632, 0.185, 0.173

45
O=S(=O)(N[C@@H]1CC[C@@H]2CCC[C@@H]21)[C@@]12CC[C@H]1CCCS2
C -4.08 -0.81 2.23
H 0.18 -1.15 2.92
C 2.25 -0.15 -0.95
H -1.29 0.65 3.68
H 1.31 2.66 -0.38
S 2.59 0.84 0.50
C -0.80 -1.05 2.47
H -2.29 1.04 0.35
H 1.68 1.70 -3.04
H -3.01 -0.81 -0.96
H -4.91 -0.49 2.85
C -2.23 0.09 0.88
C -2.89 0.16 2.29
H -1.19 -2.05 2.28
H 4.05 -1.47 -3.12
H 2.17 -2.41 -1.03
H -4.93 -0.01 0.41
C 3.10 0.32 -2.15
H 4.08 0.45 -1.70
C 3.11 -1.13 -2.68
C -1.79 -0.23 3.29
H -0.19 0.65 1.32
H 2.27 -1.37 -3.33
H -5.03 -1.77 0.50
C 3.06 2.69 -1.66
H 2.79 3.18 0.42
H -0.49 -1.87 -0.17
S 0.46 -0.23 -1.24
H -3.26 1.17 2.50
H 3.34 1.86 -3.64
C -0.76 -0.27 1.16
C -4.41 -0.92 0.75
C 2.73 1.65 -2.75
O 0.20 -1.10 -2.34
H 2.77 3.69 -2.00
C 2.38 2.48 -0.30
H -2.61 -1.97 0.30
H -3.76 -1.80 2.59
O -0.06 1.11 -1.25
C 2.83 -1.57 -1.21
C -3.02 -0.97 0.11
N -0.06 -1.00 0.10
H 3.76 -1.69 -0.64
H 4.14 2.70 -1.52
H -2.19 -0.78 4.15

### O=S(=O)(N[C@@H]1CC[C@@H]2CCC[C@H]21)[C@@]12CC[C@@H]1CCCS2, C15H25NO2S2

Frequencies (harmonic, cm-1): 24, 31, 36, 70, 93, 104, 109, 145, 155, 173, 195, 208, 246, 272, 279, 297, 299, 338, 357, 372, 394, 426, 430, 450, 489, 518, 551, 593, 598, 608, 619, 630, 678, 696, 760, 783, 785, 796, 844, 857, 889, 894, 906, 918, 930, 941, 960, 965, 965, 982, 992, 994, 1026, 1037, 1053, 1061, 1084, 1094, 1106, 1117, 1119, 1141, 1152, 1159, 1171, 1179, 1196, 1197, 1212, 1232, 1234, 1244, 1254, 1263, 1268, 1269, 1286, 1290, 1298, 1311, 1315, 1316, 1322, 1327, 1328, 1341, 1365, 1372, 1376, 1387, 1399, 1409, 1414, 1468, 1470, 1480, 1485, 1490, 1492, 1493, 1501, 1501, 1514, 1519, 2959, 2986, 3028, 3035, 3040, 3044, 3054, 3057, 3057, 3060, 3066, 3071, 3078, 3081, 3084, 3091, 3092, 3099, 3107, 3114, 3116, 3122, 3136, 3150, 3574
Zero-point energy: 246.0 kcal/mol
Entropy at 298.15 K (vibrations below 60 cm^-1 counted as 60): 589.2 J/(mol K)
Rotational constants (GHz): 0.610, 0.174, 0.172

45
O=S(=O)(N[C@@H]1CC[C@@H]2CCC[C@H]21)[C@@]12CC[C@@H]1CCCS2
H 2.20 -2.42 3.73
H -3.50 2.95 -2.83
H 4.01 -3.67 0.54
C 3.09 -1.69 1.10
H 0.13 -1.01 3.77
O 2.41 -0.25 -1.63
H -1.73 4.43 -2.41
C 3.08 -3.21 0.85
H 2.66 -3.76 1.70
H -3.82 0.38 -2.63
N -0.01 -0.49 -1.31
H -0.77 2.88 -0.01
H -2.17 4.63 -0.73
C 2.01 -2.98 -0.24
C -0.92 2.86 -1.09
H -3.06 1.80 -0.06
H -4.20 3.54 -1.33
H -1.15 0.30 0.21
H -4.55 0.15 -1.05
H -2.28 -1.28 -2.08
C -3.61 0.38 -1.56
C -2.49 -0.64 -1.22
S 1.42 -0.21 -0.59
C 0.90 -0.88 3.01
H 0.11 -0.57 -2.31
C -3.00 1.71 -1.15
H -1.46 1.43 -2.59
H 0.04 3.07 -1.55
C -1.23 0.19 -0.87
C 1.68 -1.64 0.45
H 1.19 -3.69 -0.33
H 2.46 -2.79 -1.21
H 3.43 0.00 2.35
C -2.02 3.88 -1.51
H 4.31 -1.44 2.83
C -3.32 3.06 -1.76
O 1.33 0.92 0.28
H 3.78 -1.24 0.38
C 2.25 -1.36 3.50
S 0.31 -1.86 1.61
C -1.53 1.54 -1.50
C 3.34 -1.08 2.47
H 2.50 -0.83 4.42
H 0.93 0.17 2.72
H -2.76 -1.30 -0.40